Isomers (calculated, isolated molecules, 298.15 K)

**C6H10BrFOS (±0.009 eV)**

isomer: relative enthalpy (eV)
CO[C@H]1SCCC[C@]1(F)Br: 0.000
CO[C@H]1SCCC[C@@]1(F)Br: 0.005

**C14H26N6OSSi (±0.014 eV)**

C[Si](C)(C)N[C@H]1CC[C@H](C(N)=O)CC[C@H](/N=N/c2cnns2)C1: 0.000
C[Si](C)(C)N[C@H]1CC[C@H](C(N)=O)CC[C@@H](/N=N/c2cnns2)C1: 0.003

**C14H15NO (±0.011 eV)**

C=CO[C@H](/C=C/CC)c1ccc(C#N)cc1: 0.000
C=CO[C@H](/C=C\CC)c1ccc(C#N)cc1: 0.058

**C11H19N (±0.02 eV)**

CC(C)c1ccc(C(C)(C)C)[nH]1: 0.000
C1C[C@H]2CC[C@H]3NCC[C@H]3[C@@H]2C1: 0.184
C=C[C@H](CC#N)CCC(C)(C)C: 0.773
C1CC[C@H]2[C@H](C1)CCN[C@@H]1C[C@H]21: 0.995
C#C[C@H]1CCC[C@H](C(C)(C)C)N1: 1.810
C=C/C=C/N[C@H](C=C)C(C)(C)C: 1.810
C1C[C@H](C2CC2)N[C@H](C2CC2)C1: 1.834
C=CC(C=C)N/C=C/C(C)(C)C: 2.034
C#CC1CCN(C(C)(C)C)CC1: 2.060
C1CC1C1CCN(C2CC2)CC1: 2.099
C#CN1CCC(C(C)(C)C)CC1: 2.115
C=C[C@H](N/C=C/C(C)C)C1CC1: 2.327

**C6H9NOS (±0.008 eV)**

C/C(=C/[S@](C)=O)CC#N: 0.000
C/C(=C\[S@](C)=O)CC#N: 0.009

**C9H10OS2 (±0.02 eV)**

CS[C@H](C=O)/C=C/c1cccs1: 0.000
C[S@](=O)/C=C/C=C/c1cccs1: 0.763
C[S@](=O)C=C=CCc1cccs1: 1.603

**C20H34N2O2 (±0.015 eV)**

C1CC[C@H]2OCC[C@H]3CCN[C@H](CO[C@]45CCCN[C@H]4C5)[C@@H]3[C@@H]2C1: 0.000
C1CC[C@H]2OCC[C@H]3CCN[C@H](CO[C@@]45CCCN[C@@H]4C5)[C@@H]3[C@H]2C1: 0.141
C1CC[C@H]2OCC[C@H]3CCN[C@@H](CO[C@]45CCCN[C@H]4C5)[C@H]3[C@H]2C1: 0.191
C1CC[C@H]2OCC[C@H]3CCN[C@H](CO[C@@]45CCCN[C@@H]4C5)[C@@H]3[C@@H]2C1: 0.219

**C13H14O3 (±0.011 eV)**

Cc1ccc(/C(O)=C/C(=O)C[C@H]2CO2)cc1: 0.000
Cc1ccc(/C(O)=C\C(=O)C[C@H]2CO2)cc1: 0.604